## Cross cut from silicon carbide, C7H20Si7, heated, 1.5 ps at each temperature, computed

temperature (K),bonds left from before heating,pieces,outcome
300,100%,1,holds its shape
700,100%,1,holds its shape
1100,100%,1,holds its shape
1600,100%,1,holds its shape
2200,100%,1,holds its shape


## House cut from germanium, Ge36H32, heated, 1.5 ps at each temperature

| temperature (K) | bonds left from before heating | pieces | outcome |
| --- | --- | --- | --- |
| 300 | 100% | 1 | holds its shape |
| 700 | 100% | 1 | holds its shape |
| 1100 | 100% | 1 | holds its shape |
| 1600 | 100% | 1 | holds its shape |
| 2200 | 89% | 2 | loses a piece |

Pieces at the end of 2200 K: Ge36H31 and H